## Bond strengths (calculated, gas phase, 298.15 K, some bonds left out, from a machine-learned potential, ±2 kJ/mol)

### CNC(=O)C(C)S

bond	radicals formed	bond dissociation enthalpy (kJ/mol)
C-S	C[CH]C(=O)NC + sulfanyl radical, [SH]	286
C-C	CNC(=O)[CH]S + methyl radical, [CH3]	335
C-C	CN[C]=O + C[CH]S	341
C-H	CNC(=O)[C](C)S + hydrogen atom, [H]	366
S-H	CNC(=O)C(C)[S] + hydrogen atom, [H]	366
C-H	[CH2]NC(=O)C(C)S + hydrogen atom, [H]	391
C-N	methyl radical, [CH3] + CC(S)C([NH])=O	398
C-N	C[NH] + CC(S)[C]=O	409
C-H	[CH2]C(S)C(=O)NC + hydrogen atom, [H]	424
N-H	C[N]C(=O)C(C)S + hydrogen atom, [H]	450

### NC1CCC(C=NO)C1

bond	radicals formed	bond dissociation enthalpy (kJ/mol)
N-O	[N]=CC1CCC(N)C1 + hydroxyl radical, [OH]	259
C-H	NC1CC[C](C=NO)C1 + hydrogen atom, [H]	344
O-H	NC1CCC(C=N[O])C1 + hydrogen atom, [H]	351
C-N	amino radical, [NH2] + ON=CC1C[CH]CC1	356
C-H	N[C]1CCC(C=NO)C1 + hydrogen atom, [H]	383
C-C	NC1C[CH]CC1 + [CH]=NO	396
C-H	NC1C[CH]C(C=NO)C1 + hydrogen atom, [H]	407
C-H	NC1[CH]CC(C=NO)C1 + hydrogen atom, [H]	411
C-H	NC1[CH]C(C=NO)CC1 + hydrogen atom, [H]	413
N-H	[NH]C1CCC(C=NO)C1 + hydrogen atom, [H]	421
C-H	NC1CCC([C]=NO)C1 + hydrogen atom, [H]	436

### C=CC1CC(C(C)C)C(=O)O1

bond	radicals formed	bond dissociation enthalpy (kJ/mol)
C-H	C=C[C]1CC(C(C)C)C(=O)O1 + hydrogen atom, [H]	342
C-C	C=CC1C[CH]C(=O)O1 + isopropyl radical, C[CH]C	349
C-C	C=CC1CC([CH]C)C(=O)O1 + methyl radical, [CH3]	370
C-H	C=CC1C[C](C(C)C)C(=O)O1 + hydrogen atom, [H]	384
C-H	C=CC1CC([C](C)C)C(=O)O1 + hydrogen atom, [H]	406
C-H	C=CC1[CH]C(C(C)C)C(=O)O1 + hydrogen atom, [H]	414
C-C	vinyl radical, [CH]=C + CC(C)C1C[CH]OC1=O	416
C-H	[CH2]C(C)C1CC(C=C)OC1=O + hydrogen atom, [H]	424
C-H	C=[C]C1CC(C(C)C)C(=O)O1 + hydrogen atom, [H]	458
C-H	[CH]=CC1CC(C(C)C)C(=O)O1 + hydrogen atom, [H]	467

### O=C(OCc1ccccc1)C(O)F

bond	radicals formed	bond dissociation enthalpy (kJ/mol)
C-H	O=C(O[CH]c1ccccc1)C(O)F + hydrogen atom, [H]	365
C-C	O=[C]OCc1ccccc1 + O[CH]F	378
C-H	O=C(OCc1ccccc1)[C](O)F + hydrogen atom, [H]	383
C-O	O=C([CH]F)OCc1ccccc1 + hydroxyl radical, [OH]	409
C-O	O=[C]C(O)F + [O]Cc1ccccc1	428
C-F	O=C([CH]O)OCc1ccccc1 + fluorine atom, [F]	429
C-C	[CH2]OC(=O)C(O)F + phenyl radical, [c]1ccccc1	430
O-H	[O]C(F)C(=O)OCc1ccccc1 + hydrogen atom, [H]	454
C-H	O=C(OCc1c[c]ccc1)C(O)F + hydrogen atom, [H]	472
C-H	O=C(OCc1cc[c]cc1)C(O)F + hydrogen atom, [H]	472
C-H	O=C(OCc1[c]cccc1)C(O)F + hydrogen atom, [H]	473